**Bond lengths and angles (calculated, isolated molecules, atoms numbered as in the SMILES, hydrogens last)**

CC(=O)Nc1cscc1Br:

bond     length (Å)
C1-C2    1.508
C2=O3    1.215
C2-N4    1.369
N4-C5    1.393
C5:C6    1.369
C6:S7    1.712
S7:C8    1.706
C8:C9    1.360
C9-Br10  1.879
C9:C5    1.428

angle       value (degrees)
C1-C2-O3    122.8
C1-C2-N4    114.5
O3-C2-N4    122.7
C2-N4-C5    125.6
N4-C5-C6    127.7
N4-C5-C9    120.9
C6-C5-C9    111.3
C5-C6-S7    111.4
C6-S7-C8    92.8
S7-C8-C9    110.6
C8-C9-Br10  123.8
C8-C9-C5    113.8
Br10-C9-C5  122.4

CC(=O)Nc1cscc1F:

bond    length (Å)
C1-C2   1.508
C2=O3   1.215
C2-N4   1.369
N4-C5   1.394
C5:C6   1.368
C6:S7   1.715
S7:C8   1.711
C8:C9   1.355
C9-F10  1.343
C9:C5   1.422

angle      value (degrees)
C1-C2-O3   122.9
C1-C2-N4   114.6
O3-C2-N4   122.5
C2-N4-C5   125.2
N4-C5-C6   129.2
N4-C5-C9   119.8
C6-C5-C9   111.0
C5-C6-S7   111.2
C6-S7-C8   93.1
S7-C8-C9   109.6
C8-C9-F10  124.8
C8-C9-C5   115.1
F10-C9-C5  120.1

CC(=O)Nc1cscc1S(C)(=O)=O:

bond     length (Å)
C1-C2    1.507
C2=O3    1.215
C2-N4    1.370
N4-C5    1.393
C5:C6    1.371
C6:S7    1.713
S7:C8    1.696
C8:C9    1.368
C9-S10   1.744
S10-C11  1.765
S10=O12  1.430
S10=O13  1.441
C9:C5    1.434

angle       value (degrees)
C1-C2-O3    122.6
C1-C2-N4    114.5
O3-C2-N4    122.9
C2-N4-C5    124.9
N4-C5-C6    127.3
N4-C5-C9    121.3
C6-C5-C9    111.3
C5-C6-S7    111.5
C6-S7-C8    93.0
S7-C8-C9    111.0
C8-C9-S10   121.4
C8-C9-C5    113.2
S10-C9-C5   125.3
C9-S10-C11  103.6

CC(=O)Oc1cscc1C(=O)O:

bond     length (Å)
C1-C2    1.492
C2=O3    1.196
C2-O4    1.375
O4-C5    1.373
C5:C6    1.360
C6:S7    1.712
S7:C8    1.700
C8:C9    1.370
C9-C10   1.469
C10=O11  1.206
C10-O12  1.349
C9:C5    1.429

angle       value (degrees)
C1-C2-O3    127.2
C1-C2-O4    110.1
O3-C2-O4    122.7
C2-O4-C5    115.5
O4-C5-C6    122.7
O4-C5-C9    123.9
C6-C5-C9    113.3
C5-C6-S7    110.9
C6-S7-C8    92.5
S7-C8-C9    112.0
C8-C9-C10   124.2
C8-C9-C5    111.3
C10-C9-C5   124.5
C9-C10-O11  125.4

CC(=O)Oc1cscc1Cc1ccccc1:

bond     length (Å)
C1-C2    1.496
C2=O3    1.199
C2-O4    1.361
O4-C5    1.384
C5:C6    1.362
C6:S7    1.707
S7:C8    1.711
C8:C9    1.367
C9-C10   1.501
C10-C11  1.511
C11:C12  1.395
C12:C13  1.389
C13:C14  1.392
C14:C15  1.390
C15:C16  1.392
C9:C5    1.429
C16:C11  1.393

angle       value (degrees)
C1-C2-O3    126.7
C1-C2-O4    109.9
O3-C2-O4    123.5
C2-O4-C5    117.8
O4-C5-C6    120.6
O4-C5-C9    124.8
C6-C5-C9    114.3
C5-C6-S7    110.8
C6-S7-C8    91.9
S7-C8-C9    113.0
C8-C9-C10   124.0
C8-C9-C5    109.9
C10-C9-C5   126.0
C9-C10-C11  114.3